# Tautomeric equilibria (calculated, isolated molecules, 298.15 K, ±3 kJ/mol)

tautomer A: tautomer B; ΔH (A to B) (kJ/mol); ΔG (A to B) (kJ/mol)
O=C(O)c1oc(C2CC2)cc1Cc1ccccc1: OC(O)=c1oc(=C2CC2)cc1Cc1ccccc1; 192; 191
O=C(O)c1oc(C2CC2)cc1Cc1ccccc1: O=C(O)C1OC(=C2CC2)C=C1Cc1ccccc1; 109; 107